Bonds broken and formed, calculated (gas phase, 298.15 K, bond dissociation enthalpies in kJ/mol, ±2 kJ/mol):

CC#CCOP(=O)(O)O + chlorine (ClCl) → CC#CC(Cl)OP(=O)(O)O + hydrogen chloride (Cl): ΔH -107 kJ/mol
  broken: C-H in CC#CCOP(=O)(O)O 374, Cl-Cl in chlorine (ClCl) 242
  formed: C-Cl in CC#CC(Cl)OP(=O)(O)O 292, H-Cl in hydrogen chloride (Cl) 431

CC(=O)COP(=O)(O)O + ammonia (N) → methylamine (CN) + O=CCOP(=O)(O)O: ΔH 83 kJ/mol
  broken: C-C in CC(=O)COP(=O)(O)O 370, N-H in ammonia (N) 449
  formed: C-N in methylamine (CN) 352, C-H in O=CCOP(=O)(O)O 384

CC(C)COP(=O)(O)O + chlorine (ClCl) → chloromethane (CCl) + CC(Cl)COP(=O)(O)O: ΔH -91 kJ/mol
  broken: C-C in CC(C)COP(=O)(O)O 375, Cl-Cl in chlorine (ClCl) 242
  formed: C-Cl in chloromethane (CCl) 350, C-Cl in CC(Cl)COP(=O)(O)O 358

CN(C)COP(=O)(O)O + chloromethane (CCl) → methane (C) + CN(C)C(Cl)OP(=O)(O)O: ΔH -36 kJ/mol
  broken: H-C in CN(C)COP(=O)(O)O 406, C-Cl in chloromethane (CCl) 350
  formed: H-C in methane (C) 438, C-Cl in CN(C)C(Cl)OP(=O)(O)O 354

O=P(O)(O)OCBr + hydrogen chloride (Cl) → O=P(O)(O)OCCl + hydrogen bromide (Br): ΔH 6 kJ/mol
  broken: C-Br in O=P(O)(O)OCBr 291, Cl-H in hydrogen chloride (Cl) 431
  formed: C-Cl in O=P(O)(O)OCCl 351, Br-H in hydrogen bromide (Br) 365